## Computed reaction energies (gas phase, 298.15 K, machine-learned potential, ±2 kJ/mol)

| reaction | ΔH (kJ/mol) | ΔG (kJ/mol) | log10 K |
| --- | --- | --- | --- |
| C=CC(C=O)C(C)=O + hydrogen chloride (Cl) ⇌ CC(=O)C(C=O)C(C)Cl | -77 | -30 | 5.3 |
| C=CC(C=O)C(C)=O + water (O) ⇌ C=CC(C(C)=O)C(O)O | -50 | 2 | -0.3 |
| C=CC(C=O)C(C)=O + hydrogen ([H][H]) ⇌ CCC(C=O)C(C)=O | -133 | -97 | 17.0 |
| C=CC(C=O)C(C)=O + hydroxylamine (NO) ⇌ C=CC(C=O)C(C)=NO + water (O) | -47 | -40 | 7.0 |
| N#CCN=CCCN + chlorine (ClCl) ⇌ N#CCN=CCC(N)Cl + hydrogen chloride (Cl) | -142 | -141 | 24.6 |
| N#CCN=CCCN + water (O) ⇌ NCCC=NCC(N)=O | -88 | -41 | 7.2 |
| N#CCN=CCCN + methane (C) ⇌ acetonitrile (CC#N) + CN=CCCN | -3 | -8 | 1.4 |
| N#CCN=CCCN + hydrogen ([H][H]) ⇌ N#CCNCCCN | -90 | -52 | 9.0 |
| NCNC(=O)OCO + chlorine (ClCl) ⇌ NCNC(=O)OC(O)Cl + hydrogen chloride (Cl) | -122 | -119 | 20.8 |
| NCNC(=O)OCO + water (O) ⇌ NCNC(=O)O + OCO | 15 | 10 | -1.8 |
| NCNC(=O)OCO ⇌ NCNC(=O)OC=O + hydrogen ([H][H]) | 57 | 18 | -3.2 |
| NCNC(=O)OCO + chlorine (ClCl) ⇌ NC(Cl)NC(=O)OCO + hydrogen chloride (Cl) | -128 | -124 | 21.8 |
| COCC1CN1 + chlorine (ClCl) ⇌ COCC1NC1Cl + hydrogen chloride (Cl) | -126 | -125 | 21.9 |
| COCC1CN1 + chlorine (ClCl) ⇌ COC(Cl)C1CN1 + hydrogen chloride (Cl) | -144 | -142 | 24.8 |
| COCC1CN1 + methane (C) ⇌ CC1CN1 + dimethyl ether (COC) | 21 | 14 | -2.5 |
| NC(=O)C1CCO1 + chlorine (ClCl) ⇌ NC(=O)C1CC(Cl)O1 + hydrogen chloride (Cl) | -142 | -137 | 24.0 |
| NC(=O)C1CCO1 + water (O) ⇌ ammonia (N) + O=C(O)C1CCO1 | 18 | 19 | -3.4 |
| NC(=O)C1CCO1 + chlorine (ClCl) ⇌ NC(=O)C1OCC1Cl + hydrogen chloride (Cl) | -118 | -115 | 20.1 |
| NC(=O)C1CCO1 + methane (C) ⇌ CC1CCO1 + formamide (NC=O) | 36 | 27 | -4.8 |
| C#CNCC(=O)O + methane (C) ⇌ C#CNCC + formic acid (O=CO) | 33 | 25 | -4.4 |
| C#CNCC(=O)O + methanol (CO) ⇌ C#CNCC(=O)OC + water (O) | -22 | -17 | 2.9 |
| C#CNCC(=O)O + chlorine (ClCl) ⇌ C#CNC(Cl)C(=O)O + hydrogen chloride (Cl) | -119 | -116 | 20.3 |
| C#CNCC(=O)O + hydrogen ([H][H]) ⇌ C=CNCC(=O)O | -202 | -163 | 28.6 |
| C#CCCCCC(C)=O + methanol (CO) ⇌ C#CCCCCC(C)(O)OC | -33 | 24 | -4.2 |
| C#CCCCCC(C)=O + chlorine (ClCl) ⇌ C#CCCCCC(=O)CCl + hydrogen chloride (Cl) | -103 | -98 | 17.2 |
| C#CCCCCC(C)=O + hydrogen ([H][H]) ⇌ C#CCCCCC(C)O | -54 | -16 | 2.8 |
| C#CCCCCC(C)=O + water (O) ⇌ C#CCCCCC(C)(O)O | -20 | 31 | -5.4 |
| CC(C)C(C)CO + methane (C) ⇌ ethane (CC) + CCC(C)CO | 13 | 8 | -1.3 |
| CC(C)C(C)CO + chlorine (ClCl) ⇌ CC(CO)C(C)CCl + hydrogen chloride (Cl) | -123 | -120 | 21.0 |
| CC(C)C(C)CO + chlorine (ClCl) ⇌ CC(C)C(C)C(O)Cl + hydrogen chloride (Cl) | -145 | -141 | 24.8 |
| CC(C)C(C)CO ⇌ CC(C)C(C)C=O + hydrogen ([H][H]) | 66 | 29 | -5.1 |
| CC(=O)CC1CN1 + methanol (CO) ⇌ COC(C)(O)CC1CN1 | -47 | 13 | -2.2 |
| CC(=O)CC1CN1 + chlorine (ClCl) ⇌ CC(=O)CC1NC1Cl + hydrogen chloride (Cl) | -126 | -125 | 21.9 |
| CC(=O)CC1CN1 + water (O) ⇌ CC(O)(O)CC1CN1 | -37 | 16 | -2.7 |
| CC(=O)CC1CN1 + methylamine (CN) ⇌ CN=C(C)CC1CN1 + water (O) | -1 | 3 | -0.6 |
| CC(=O)C(F)CC(C)C + hydroxylamine (NO) ⇌ CC(=NO)C(F)CC(C)C + water (O) | -48 | -41 | 7.3 |
| CC(=O)C(F)CC(C)C + hydrogen ([H][H]) ⇌ CC(C)CC(F)C(C)O | -66 | -27 | 4.8 |
| CC(=O)C(F)CC(C)C + chlorine (ClCl) ⇌ CC(=O)C(F)(Cl)CC(C)C + hydrogen chloride (Cl) | -124 | -119 | 20.8 |
| CC(=O)C(F)CC(C)C + water (O) ⇌ CC(C)CC(F)C(C)(O)O | -27 | 25 | -4.3 |
| O=C(O)C(NF)B(O)O + chlorine (ClCl) ⇌ O=C(O)C(Cl)(NF)B(O)O + hydrogen chloride (Cl) | -111 | -105 | 18.3 |
| O=C(O)C(NF)B(O)O + methane (C) ⇌ acetic acid (CC(=O)O) + OB(O)CNF | 13 | 1 | -0.2 |
| O=C(O)C(NF)B(O)O + methane (C) ⇌ CC(NF)B(O)O + formic acid (O=CO) | 40 | 31 | -5.4 |
| O=C(O)C(NF)B(O)O + methylamine (CN) ⇌ CNC(=O)C(NF)B(O)O + water (O) | -38 | -31 | 5.4 |
| OC1CCCC(Br)C1 ⇌ BrC1C=CCCC1 + water (O) | 44 | -5 | 0.8 |
| OC1CCCC(Br)C1 + chlorine (ClCl) ⇌ OC1CC(Br)CCC1Cl + hydrogen chloride (Cl) | -137 | -133 | 23.3 |
| OC1CCCC(Br)C1 ⇌ OC1CC=CCC1 + hydrogen bromide (Br) | 75 | 30 | -5.2 |
| OC1CCCC(Br)C1 ⇌ BrC1CC=CCC1 + water (O) | 44 | -5 | 0.8 |